Bond strengths, computed (isolated molecules, 298.15 K, ±1.9 kJ/mol):

CNc1cnnn1C#N

bond,radicals formed,bond dissociation enthalpy (kJ/mol)
C-N,[CH3] + N#Cn1nncc1[NH],300
N-H,C[N]c1cnnn1C#N + [H],367
C-N,CNC1=CN=N[N]1 + [C]#N,382
C-H,[CH2]Nc1cnnn1C#N + [H],394
C-N,C[NH] + N#Cn1[c]cnn1,471
C-H,CNc1[c]nnn1C#N + [H],506

CNc1cnnnc1

bond,radicals formed,bond dissociation enthalpy (kJ/mol)
C-N,[CH3] + [NH]c1cnnnc1,329
C-H,[CH2]Nc1cnnnc1 + [H],387
N-H,C[N]c1cnnnc1 + [H],393
C-N,C[NH] + [c]1cnnnc1,429
C-H,CNc1[c]nnnc1 + [H],439

CNc1cnoc1

bond,radicals formed,bond dissociation enthalpy (kJ/mol)
C-N,[CH3] + [NH]c1cnoc1,297
N-H,C[N]c1cnoc1 + [H],361
C-H,[CH2]Nc1cnoc1 + [H],389
C-N,C[NH] + [c]1cnoc1,438
C-H,CNc1[c]noc1 + [H],490
C-H,CNc1[c]onc1 + [H],500

CNc1cnon1

bond,radicals formed,bond dissociation enthalpy (kJ/mol)
C-N,[CH3] + [NH]c1cnon1,321
N-H,C[N]c1cnon1 + [H],383
C-H,[CH2]Nc1cnon1 + [H],392
C-N,C[NH] + [c]1cnon1,456
C-H,CNc1[c]non1 + [H],498

CNc1cnsc1C

bond,radicals formed,bond dissociation enthalpy (kJ/mol)
C-N,[CH3] + Cc1sncc1[NH],289
N-H,C[N]c1cnsc1C + [H],357
C-H,[CH2]c1sncc1NC + [H],358
C-H,[CH2]Nc1cnsc1C + [H],386
C-N,C[NH] + Cc1[c]cns1,421
C-C,CNc1[c]snc1 + [CH3],450
C-H,CNc1[c]nsc1C + [H],460

CNc1coc(CO)n1

bond,radicals formed,bond dissociation enthalpy (kJ/mol)
C-N,[CH3] + [NH]c1coc(CO)n1,291
C-O,[CH2]c1nc(NC)co1 + [OH],333
C-H,CNc1coc([CH]O)n1 + [H],339
N-H,C[N]c1coc(CO)n1 + [H],359
C-H,[CH2]Nc1coc(CO)n1 + [H],387
O-H,CNc1coc(C[O])n1 + [H],451
C-N,C[NH] + OCc1n[c]co1,452
C-C,CNc1co[c]n1 + [CH2]O,453
C-H,CNc1[c]oc(CO)n1 + [H],483

CNc1coc(F)c1

bond,radicals formed,bond dissociation enthalpy (kJ/mol)
C-N,[CH3] + [NH]c1coc(F)c1,290
N-H,C[N]c1coc(F)c1 + [H],355
C-H,[CH2]Nc1coc(F)c1 + [H],388
C-N,C[NH] + Fc1c[c]co1,440
C-H,CNc1[c]oc(F)c1 + [H],480
C-H,CNc1[c]c(F)oc1 + [H],511
C-F,CNc1c[c]oc1 + [F],547

CNc1coc(OC)c1

bond,radicals formed,bond dissociation enthalpy (kJ/mol)
C-O,CNc1coc([O])c1 + [CH3],177
C-N,[CH3] + COc1cc([NH])co1,282
N-H,C[N]c1coc(OC)c1 + [H],349
C-H,[CH2]Nc1coc(OC)c1 + [H],387
C-H,[CH2]Oc1cc(NC)co1 + [H],414
C-N,C[NH] + COc1c[c]co1,437
C-O,CNc1c[c]oc1 + C[O],455
C-H,CNc1[c]oc(OC)c1 + [H],471
C-H,CNc1[c]c(OC)oc1 + [H],506